## Computed reaction thermochemistry (gas phase, 298.15 K, machine-learned potential, ±0.8 kcal/mol)

reaction,type,reaction enthalpy (kcal/mol),ΔG (kcal/mol)
CC(=O)OCNC(=O)C(CC=O)C(N)=O + hydrogen ([H][H]) -> CC(=O)OCNC(=O)C(CCO)C(N)=O,hydrogenation of the C=O bond,-15.1,-7.0
CC(=O)OCNC(=O)C(CC=O)C(N)=O + chlorine (ClCl) -> CC(=O)OCNC(=O)C(Cl)(CC=O)C(N)=O + hydrogen chloride (Cl),chlorination of a saturated carbon,-22.3,-22.6
CC(=O)OCNC(=O)C(CC=O)C(N)=O + methylamine (CN) -> CN=CCC(C(N)=O)C(=O)NCOC(C)=O + water (O),imine formation with methylamine,-6.5,-5.0
CC(=O)OCNC(=O)C(CC=O)C(N)=O + methane (C) -> formaldehyde (C=O) + CCC(C(N)=O)C(=O)NCOC(C)=O,exchange of groups with methane,10.6,8.6
CC(=O)OCNC(=O)C(CO)CN(C)C + water (O) -> CC(=O)OCN + CN(C)CC(CO)C(=O)O,hydrolysis of the C(=O)-N bond,5.5,3.6
CC(=O)OCNC(=O)C(CO)CN(C)C -> CC(=O)OCNC(=O)C(C=O)CN(C)C + hydrogen ([H][H]),loss of hydrogen from the alcohol,23.6,14.0
CC(=O)OCNC(=O)C(CO)CN(C)C + chlorine (ClCl) -> CN(C)CC(CO)C(=O)NCOC(=O)CCl + hydrogen chloride (Cl),chlorination of a saturated carbon,-21.6,-20.6
CC(=O)OCNC(=O)C(CO)CN(C)C -> C=C(CN(C)C)C(=O)NCOC(C)=O + water (O),loss of water,10.8,-0.9
CC(=O)OCNC(=O)C(S)CC(C)(C)C + chlorine (ClCl) -> CC(=O)OC(Cl)NC(=O)C(S)CC(C)(C)C + hydrogen chloride (Cl),chlorination of a saturated carbon,-26.2,-26.1
CC(=O)OCNC(=O)C(S)CC(C)(C)C + chlorine (ClCl) -> CC(C)(C)CC(S)C(=O)NCOC(=O)CCl + hydrogen chloride (Cl),chlorination of a saturated carbon,-20.1,-19.4
CC(=O)OCNC(=O)C(S)CC(C)(C)C + methane (C) -> CC(=O)NCOC(C)=O + CC(C)(C)CCS,exchange of groups with methane,3.7,-1.2
CC(=O)OCNC(=O)C(S)CC(C)(C)C + water (O) -> CC(=O)OCN + CC(C)(C)CC(S)C(=O)O,hydrolysis of the C(=O)-N bond,6.0,3.0